# Proton affinities, calculated (isolated molecules, 298.15 K, machine-learned potential, ±0.6 kcal/mol)

## COCCP(=O)(O)O

ion formed	atom	proton affinity (kcal/mol)
COCCP(O)(O)=[OH+]	O	214.0

## CC(C)c1ccc2ccc(Cl)nc2c1

ion formed	atom	proton affinity (kcal/mol)
CC(C)c1ccc2ccc(Cl)[nH+]c2c1	N	224.6

## c1ccc(-c2cncc(-c3ccccc3)c2)cc1

ion formed	atom	proton affinity (kcal/mol)
c1ccc(-c2c[nH+]cc(-c3ccccc3)c2)cc1	N	229.9